## Reaction enthalpies from bond strengths (calculated, isolated molecules, 298.15 K, bond dissociation enthalpies in kJ/mol, ±2 kJ/mol)

NCc1cccc(Cl)n1 + hydrogen fluoride (F) → NCF + 2-chloropyridine (Clc1ccccn1)
Broken: C-C in NCc1cccc(Cl)n1 391.0, F-H in hydrogen fluoride (F) 570.3
Formed: C-F in NCF 475.2, C-H in 2-chloropyridine (Clc1ccccn1) 453.2
ΔH = 961.3 - 928.4 = 32.9 kJ/mol